**Computed bonds broken and formed (isolated molecules, 298.15 K, bond dissociation enthalpies in kJ/mol, ±1.8 kJ/mol)**

CN=NCOC + C -> COC + CN=NC; broken O-C in CN=NCOC 310.7, C-H in C 438.0; formed O-C in COC 349.5, C-H in CN=NC 372.4; ΔH 748.7 - 721.9 = 26.8 kJ/mol